**Computed isomers (gas phase, 298.15 K, machine-learned potential, ±1.1 kJ/mol)**

**C7H12O3**

{"isomer": "CC(=O)[C@H]1OCCC[C@@H]1O", "delta_h_relative_to_the_lowest_isomer_listed_kj_per_mol": 0}
{"isomer": "CC(=O)[C@H]1OCCC[C@H]1O", "delta_h_relative_to_the_lowest_isomer_listed_kj_per_mol": 7}

**C16H22N6O2**

{"isomer": "O=C(Nc1ncc[nH]1)[C@H](CC1NCCN1)[C@H]1CCCc2ocnc21", "delta_h_relative_to_the_lowest_isomer_listed_kj_per_mol": 0}
{"isomer": "O=C(Nc1ncc[nH]1)[C@H](CC1NCCN1)[C@@H]1CCCc2ocnc21", "delta_h_relative_to_the_lowest_isomer_listed_kj_per_mol": 9}

**C10H14N2O4**

{"isomer": "CC(=O)[C@]1([C@@H](O)c2cnno2)CCCOC1", "delta_h_relative_to_the_lowest_isomer_listed_kj_per_mol": 0}
{"isomer": "CC(=O)[C@]1([C@H](O)c2cnno2)CCCOC1", "delta_h_relative_to_the_lowest_isomer_listed_kj_per_mol": 6}